Computed positions (nm), relaxed molecules. Atoms in the order of the SMILES, hydrogens last

**C=C[C@H]([SiH3])N/C=C/[Si](C)(C)C**

{"atoms": ["C", "C", "C", "Si", "N", "C", "C", "Si", "C", "C", "C", "H", "H", "H", "H", "H", "H", "H", "H", "H", "H", "H", "H", "H", "H", "H", "H", "H", "H", "H"],
 "positions": [[0.0932, -0.0046, -0.3005], [0.1778, 0.0693, -0.2292], [0.2351, 0.0307, -0.0955], [0.4216, 0.0021, -0.1078], [0.1766, -0.086, -0.0335], [0.05, -0.0845, 0.0219], [-0.0295, 0.0224, 0.0407], [-0.194, 0.0113, 0.1239], [-0.2283, -0.1661, 0.1724], [-0.1966, 0.1193, 0.2766], [-0.3277, 0.0706, 0.0073], [0.0556, -0.0989, -0.2631], [0.058, 0.0287, -0.3971], [0.2123, 0.1643, -0.2687], [0.2223, 0.1149, -0.0265], [0.4821, 0.0019, 0.0266], [0.4838, 0.1071, -0.1907], [0.4424, -0.1298, -0.1713], [0.2085, -0.1753, -0.0664], [0.0187, -0.1829, 0.0551], [0.0049, 0.1184, 0.0031], [-0.326, -0.1737, 0.2203], [-0.229, -0.232, 0.0855], [-0.1541, -0.2038, 0.243], [-0.1743, 0.2231, 0.2512], [-0.1221, 0.0863, 0.3491], [-0.2943, 0.1174, 0.3252], [-0.4259, 0.0679, 0.0548], [-0.309, 0.1733, -0.0245], [-0.3317, 0.0085, -0.0823]]}

**NC(=O)[C@H](OC(F)(F)F)c1ccccc1**

{"atoms": ["N", "C", "O", "C", "O", "C", "F", "F", "F", "C", "C", "C", "C", "C", "C", "H", "H", "H", "H", "H", "H", "H", "H"],
 "positions": [[0.1118, 0.25, 0.0689], [0.0733, 0.1381, 0.1334], [0.0274, 0.1354, 0.2457], [0.0853, 0.0081, 0.0534], [0.1744, 0.0252, -0.0583], [0.2959, -0.0299, -0.0432], [0.3598, 0.0168, 0.0645], [0.3675, -0.0008, -0.1503], [0.2904, -0.1624, -0.0305], [-0.0504, -0.0357, 0.0035], [-0.1452, -0.0782, 0.0966], [-0.2713, -0.1177, 0.0541], [-0.3036, -0.1148, -0.0813], [-0.2094, -0.0721, -0.1738], [-0.0826, -0.0324, -0.1318], [0.1548, 0.2452, -0.0214], [0.1052, 0.3376, 0.1173], [0.1255, -0.0666, 0.1217], [-0.12, -0.0789, 0.2017], [-0.3441, -0.1509, 0.1266], [-0.4017, -0.1459, -0.1142], [-0.2338, -0.0695, -0.279], [-0.0093, 0.0, -0.204]]}

**CN(C)[C@H]1C(=O)N[C@H]1[N+](=O)[O-]**

{"atoms": ["C", "N", "C", "C", "C", "O", "N", "C", "N", "O", "O", "H", "H", "H", "H", "H", "H", "H", "H", "H"],
 "positions": [[0.1629, -0.1116, 0.0354], [0.0898, 0.0062, -0.0098], [0.171, 0.126, 0.0091], [-0.0354, 0.016, 0.059], [-0.1254, 0.1391, 0.0307], [-0.1146, 0.2579, 0.0373], [-0.2308, 0.0566, -0.0025], [-0.1556, -0.0644, -0.0005], [-0.1232, -0.1181, -0.1381], [-0.077, -0.231, -0.14], [-0.1446, -0.0474, -0.2344], [0.103, -0.201, 0.0204], [0.1903, -0.1039, 0.1416], [0.254, -0.1214, -0.0233], [0.263, 0.1141, -0.0476], [0.197, 0.142, 0.1146], [0.118, 0.2136, -0.0272], [-0.0278, -0.0015, 0.1674], [-0.3187, 0.0775, -0.0467], [-0.1958, -0.1486, 0.0547]]}

**COc1ccc(C[C@H](C#N)OC(C)=O)cc1**

{"atoms": ["C", "O", "C", "C", "C", "C", "C", "C", "C", "N", "O", "C", "C", "O", "C", "C", "H", "H", "H", "H", "H", "H", "H", "H", "H", "H", "H", "H", "H"],
 "positions": [[0.0625, 0.2366, 0.4702], [0.1024, 0.2667, 0.3378], [0.0836, 0.1699, 0.2444], [0.1236, 0.2025, 0.1146], [0.1082, 0.1106, 0.0125], [0.0534, -0.0158, 0.0368], [0.0329, -0.1123, -0.0765], [-0.0982, -0.0841, -0.1501], [-0.2145, -0.1124, -0.065], [-0.3037, -0.1354, 0.0047], [-0.1122, -0.1677, -0.2655], [-0.0516, -0.1205, -0.3773], [-0.0739, -0.2137, -0.4923], [0.0102, -0.0176, -0.3801], [0.014, -0.0467, 0.1663], [0.0288, 0.0448, 0.2705], [-0.0444, 0.2148, 0.4752], [0.084, 0.3253, 0.5287], [0.1187, 0.1519, 0.51], [0.1663, 0.3, 0.0965], [0.1396, 0.1366, -0.0879], [0.0314, -0.2153, -0.041], [0.1127, -0.1021, -0.1499], [-0.1012, 0.0204, -0.1809], [-0.1807, -0.2231, -0.5111], [-0.0359, -0.3125, -0.4675], [-0.0235, -0.1749, -0.5801], [-0.0297, -0.1434, 0.1873], [-0.003, 0.0172, 0.3698]]}